# Conformers (computed, isolated molecules, atoms numbered as in the SMILES, hydrogens last, ±0.4 kJ/mol)

## CP(C)[C@H](Cl)CBr

| conformer | shape | energy above the lowest (kJ/mol) |
| --- | --- | --- |
| 1 | C1-P2-C4-Cl5 -52°; P2-C4-C6-Br7 -167° | 0.0 |
| 2 | C1-P2-C4-Cl5 -50°; P2-C4-C6-Br7 -64° | 0.9 |
| 3 | C1-P2-C4-Cl5 -166°; P2-C4-C6-Br7 -173° | 3.4 |
| 4 | C1-P2-C4-Cl5 -158°; P2-C4-C6-Br7 -74° | 6.1 |
| 5 | C1-P2-C4-Cl5 77°; P2-C4-C6-Br7 -170° | 8.3 |

## N[C@H](B(O)O)[C@H]1CN[C@H]2CCN[C@H]2C1

| conformer | shape | energy above the lowest (kJ/mol) |
| --- | --- | --- |
| 1 | H15-N1-C2-B3 -72°; N1-C2-B3-O4 -19°; C2-B3-O4-H18 -1°; C2-B3-O5-H19 179°; N1-C2-C6-C7 68°; hydrogen bond O4-H···N1 2.18 Å | 0.0 |
| 2 | H15-N1-C2-B3 -53°; N1-C2-B3-O4 -15°; C2-B3-O4-H18 0°; C2-B3-O5-H19 6°; N1-C2-C6-C7 167°; hydrogen bond O5-H···N8 2.00 Å | 7.9 |
| 3 | H15-N1-C2-B3 57°; N1-C2-B3-O4 -30°; C2-B3-O4-H18 -178°; C2-B3-O5-H19 178°; N1-C2-C6-C7 -158°; C2 on C6 axial; C10 on C9 equatorial; N12 on C13 axial; hydrogen bond N12-H···N1 2.25 Å | 21.3 |
| 4 | H15-N1-C2-B3 -26°; N1-C2-B3-O4 -168°; C2-B3-O4-H18 -178°; C2-B3-O5-H19 179°; N1-C2-C6-C7 -64°; hydrogen bond N1-H···O5 2.27 Å | 24.3 |
| 5 | H15-N1-C2-B3 -49°; N1-C2-B3-O4 -132°; C2-B3-O4-H18 180°; C2-B3-O5-H19 -178°; N1-C2-C6-C7 -171° | 30.5 |

## N[C@H](B(O)O)[C@H]1CN[C@@H]2CCN[C@H]2C1

| conformer | shape | energy above the lowest (kJ/mol) |
| --- | --- | --- |
| 1 | H15-N1-C2-B3 -78°; N1-C2-B3-O4 -14°; C2-B3-O4-H18 -1°; C2-B3-O5-H19 179°; N1-C2-C6-C7 68°; C2 on C6 equatorial; C10 on C9 equatorial; N12 on C13 equatorial; hydrogen bond O4-H···N1 2.13 Å | 0.0 |
| 2 | H15-N1-C2-B3 170°; N1-C2-B3-O4 167°; C2-B3-O4-H18 -2°; C2-B3-O5-H19 -2°; N1-C2-C6-C7 -68°; C2 on C6 equatorial; C10 on C9 equatorial; N12 on C13 equatorial; hydrogen bond O5-H···N1 2.17 Å | 14.1 |
| 3 | H15-N1-C2-B3 -169°; N1-C2-B3-O4 -150°; C2-B3-O4-H18 4°; C2-B3-O5-H19 -5°; N1-C2-C6-C7 -156°; C2 on C6 equatorial; C10 on C9 equatorial; N12 on C13 equatorial; hydrogen bond O5-H···N1 2.18 Å | 19.3 |
| 4 | H15-N1-C2-B3 165°; N1-C2-B3-O4 -18°; C2-B3-O4-H18 -180°; C2-B3-O5-H19 177°; N1-C2-C6-C7 -65°; C2 on C6 equatorial; C10 on C9 equatorial; N12 on C13 equatorial | 28.3 |
| 5 | H15-N1-C2-B3 -179°; N1-C2-B3-O4 -59°; C2-B3-O4-H18 177°; C2-B3-O5-H19 -180°; N1-C2-C6-C7 176°; C2 on C6 equatorial; C10 on C9 equatorial; N12 on C13 equatorial | 29.7 |

## N[C@H](B(O)O)[C@@H]1CN[C@H]2CCN[C@H]2C1

| conformer | shape | energy above the lowest (kJ/mol) |
| --- | --- | --- |
| 1 | H15-N1-C2-B3 45°; N1-C2-B3-O4 -32°; C2-B3-O4-H18 179°; C2-B3-O5-H19 -3°; N1-C2-C6-C7 -170°; C2 on C6 equatorial; C10 on C9 equatorial; N12 on C13 axial | 0.0 |
| 2 | H15-N1-C2-B3 72°; N1-C2-B3-O4 -149°; C2-B3-O4-H18 4°; C2-B3-O5-H19 -4°; N1-C2-C6-C7 -36°; C2 on C6 equatorial; C10 on C9 equatorial; N12 on C13 axial; hydrogen bond O5-H···N1 2.18 Å | 3.5 |
| 3 | H15-N1-C2-B3 59°; N1-C2-B3-O4 128°; C2-B3-O4-H18 180°; C2-B3-O5-H19 177°; N1-C2-C6-C7 -67°; C2 on C6 equatorial; C10 on C9 equatorial; N12 on C13 axial | 11.3 |
| 4 | H15-N1-C2-B3 -158°; N1-C2-B3-O4 -168°; C2-B3-O4-H18 -177°; C2-B3-O5-H19 177°; N1-C2-C6-C7 -163°; C2 on C6 equatorial; C10 on C9 equatorial; N12 on C13 axial | 12.2 |
| 5 | H15-N1-C2-B3 167°; N1-C2-B3-O4 -29°; C2-B3-O4-H18 179°; C2-B3-O5-H19 178°; N1-C2-C6-C7 -167°; C2 on C6 equatorial; C10 on C9 equatorial; N12 on C13 axial | 16.2 |

## C=CCCOCCC=C

| conformer | shape | energy above the lowest (kJ/mol) |
| --- | --- | --- |
| 1 | C1-C2-C3-C4 -121°; C2-C3-C4-O5 -63°; C3-C4-O5-C6 178°; C4-O5-C6-C7 178°; O5-C6-C7-C8 -63° | 0.0 |
| 2 | C1-C2-C3-C4 115°; C2-C3-C4-O5 176°; C3-C4-O5-C6 179°; C4-O5-C6-C7 179°; O5-C6-C7-C8 -64° | 0.6 |
| 3 | C1-C2-C3-C4 -117°; C2-C3-C4-O5 -177°; C3-C4-O5-C6 179°; C4-O5-C6-C7 178°; O5-C6-C7-C8 -64° | 0.6 |
| 4 | C1-C2-C3-C4 -117°; C2-C3-C4-O5 -178°; C3-C4-O5-C6 -180°; C4-O5-C6-C7 -180°; O5-C6-C7-C8 -178° | 1.3 |
| 5 | C1-C2-C3-C4 -121°; C2-C3-C4-O5 65°; C3-C4-O5-C6 -178°; C4-O5-C6-C7 177°; O5-C6-C7-C8 -63° | 1.5 |

## CN(C)c1c(F)c2n[nH]nc2c2ccccc12

| conformer | shape | energy above the lowest (kJ/mol) |
| --- | --- | --- |
| 1 | C1-N2-C4-C5 -96° | 0.0 |
| 2 | C1-N2-C4-C5 -109° | 15.4 |